## Computed bond lengths and angles (isolated molecules, atoms numbered as in the SMILES, hydrogens last)

### COc1cccc(C(=O)CC2CC2)c1

bond,length (Å)
C1-O2,1.416
O2-C3,1.357
C3:C4,1.399
C4:C5,1.382
C5:C6,1.395
C6:C7,1.390
C7-C8,1.497
C8=O9,1.215
C8-C10,1.516
C10-C11,1.500
C11-C12,1.501
C12-C13,1.506
C7:C14,1.400
C14:C3,1.387
C13-C11,1.499
C1-H15,1.084
C1-H16,1.091
C1-H17,1.091
C4-H18,1.080
C5-H19,1.081
C6-H20,1.080
C10-H21,1.093
C10-H22,1.094
C11-H23,1.080
C12-H24,1.079
C12-H25,1.080
C13-H26,1.078
C13-H27,1.080
C14-H28,1.079

angle,value (degrees)
C1-O2-C3,116.7
O2-C3-C4,115.6
O2-C3-C14,124.4
C4-C3-C14,120.0
C3-C4-C5,120.0
C4-C5-C6,120.5
C5-C6-C7,119.5
C6-C7-C8,122.4
C6-C7-C14,120.4
C8-C7-C14,117.3
C7-C8-O9,120.5
C7-C8-C10,118.4
O9-C8-C10,121.1
C8-C10-C11,112.8

### CN(C)[C@H]1COC(=O)[C@H]1O

bond,length (Å)
C1-N2,1.459
N2-C3,1.457
N2-C4,1.450
C4-C5,1.531
C5-O6,1.431
O6-C7,1.360
C7=O8,1.192
C7-C9,1.526
C9-O10,1.411
C9-C4,1.527
C1-H11,1.099
C1-H12,1.088
C1-H13,1.088
C3-H14,1.088
C3-H15,1.087
C3-H16,1.099
C4-H17,1.101
C5-H18,1.086
C5-H19,1.090
C9-H20,1.089
O10-H21,0.969

angle,value (degrees)
C1-N2-C3,109.9
C1-N2-C4,110.3
C3-N2-C4,111.7
N2-C4-C5,113.6
N2-C4-C9,111.7
C5-C4-C9,100.7
C4-C5-O6,105.2
C5-O6-C7,110.4
O6-C7-O8,122.8
O6-C7-C9,108.9
O8-C7-C9,128.3
C7-C9-O10,107.8
C7-C9-C4,101.9
O10-C9-C4,110.5

### CO[C@](O)(F)CC[P@@](CC(=O)O)c1cccc(F)c1

bond,length (Å)
C1-O2,1.427
O2-C3,1.365
C3-O4,1.373
C3-F5,1.395
C3-C6,1.515
C6-C7,1.526
C7-P8,1.836
P8-C9,1.875
C9-C10,1.490
C10=O11,1.212
C10-O12,1.340
P8-C13,1.827
C13:C14,1.399
C14:C15,1.388
C15:C16,1.392
C16:C17,1.381
C17-F18,1.343
C17:C19,1.385
C19:C13,1.395
C1-H20,1.088
C1-H21,1.084
C1-H22,1.087
O4-H23,0.966
C6-H24,1.088
C6-H25,1.090
C7-H26,1.091
C7-H27,1.090
C9-H28,1.088
C9-H29,1.088
O12-H30,0.967
C14-H31,1.083
C15-H32,1.080
C16-H33,1.080
C19-H34,1.080

angle,value (degrees)
C1-O2-C3,114.7
O2-C3-O4,110.5
O2-C3-F5,108.5
O2-C3-C6,109.2
O4-C3-F5,107.6
O4-C3-C6,114.2
F5-C3-C6,106.7
C3-C6-C7,111.9
C6-C7-P8,111.1
C7-P8-C9,100.8
C7-P8-C13,102.2
C9-P8-C13,99.8
P8-C9-C10,113.8
C9-C10-O11,125.2

### C=C/C=C(/O)C(=O)C#N

bond,length (Å)
C1=C2,1.342
C2-C3,1.443
C3=C4,1.355
C4-O5,1.352
C4-C6,1.465
C6=O7,1.219
C6-C8,1.463
C8#N9,1.157
C1-H10,1.082
C1-H11,1.079
C2-H12,1.078
C3-H13,1.085
O5-H14,0.969

angle,value (degrees)
C1-C2-C3,120.7
C2-C3-C4,130.0
C3-C4-O5,118.7
C3-C4-C6,128.9
O5-C4-C6,112.4
C4-C6-O7,120.0
C4-C6-C8,121.3
O7-C6-C8,118.6
C6-C8-N9,177.0

### C=C/C=C(\O)C(=O)C#N

bond,length (Å)
C1=C2,1.341
C2-C3,1.442
C3=C4,1.351
C4-O5,1.347
C4-C6,1.460
C6=O7,1.217
C6-C8,1.468
C8#N9,1.157
C1-H10,1.079
C1-H11,1.082
C2-H12,1.082
C3-H13,1.082
O5-H14,0.969

angle,value (degrees)
C1-C2-C3,122.3
C2-C3-C4,123.6
C3-C4-O5,122.9
C3-C4-C6,122.8
O5-C4-C6,114.3
C4-C6-O7,121.4
C4-C6-C8,117.8
O7-C6-C8,120.8
C6-C8-N9,179.8

### acrolein (C=CC=O)

bond,length (Å)
C1=C2,1.335
C2-C3,1.470
C3=O4,1.210
C1-H5,1.083
C1-H6,1.079
C2-H7,1.081
C3-H8,1.105

angle,value (degrees)
C1-C2-C3,120.2
C2-C3-O4,124.1